Conformers of CC(C)[N@]1C[C@H]1CO, computed (gas phase, atoms numbered as in the SMILES, hydrogens last, from a machine-learned potential, ±0.004 eV)

conformer: shape | relative energy (eV)
1: C1-C2-N4-C5 153°; C5-C6-C7-O8 35°; C6-C7-O8-H21 39°; hydrogen bond O8-H···N4 2.17 Å | 0.000
2: C1-C2-N4-C5 153°; C5-C6-C7-O8 138°; C6-C7-O8-H21 -57° | 0.027
3: C1-C2-N4-C5 -85°; C5-C6-C7-O8 -89°; C6-C7-O8-H21 57° | 0.107
4: C1-C2-N4-C5 153°; C5-C6-C7-O8 -89°; C6-C7-O8-H21 -178° | 0.135